Acidities, computed (isolated molecules, 298.15 K, ±0.02 eV):

**COc1ccc(CC(S)CO)cc1**

ion formed	atom	deprotonation enthalpy (eV)
COc1ccc(CC([S-])CO)cc1	S	14.807
COc1ccc(CC(S)C[O-])cc1	O	15.745

**CP(C)C(CO)Cc1cccs1**

ion formed	atom	deprotonation enthalpy (eV)
CP(C)C(C[O-])Cc1cccs1	O	15.787

**CP(C)CC(CN)CO**

ion formed	atom	deprotonation enthalpy (eV)
CP(C)CC(CN)C[O-]	O	16.030

**CP(C)CC(CO)C1CCC1**

ion formed	atom	deprotonation enthalpy (eV)
CP(C)CC(C[O-])C1CCC1	O	15.993

**CS(=O)(=O)C(CO)CBr**

ion formed	atom	deprotonation enthalpy (eV)
[CH2-]S(=O)(=O)C(CO)CBr	C	15.217
CS(=O)(=O)C(C[O-])CBr	O	15.249

**CS(=O)(=O)C(CO)CO**

ion formed	atom	deprotonation enthalpy (eV)
CS(=O)(=O)C(C[O-])CO	O	15.081
CS(=O)(=O)[C-](CO)CO	C	15.445
[CH2-]S(=O)(=O)C(CO)CO	C	15.508

**CS(=O)(=O)C(CO)Cc1ccc(Cl)cc1**

ion formed	atom	deprotonation enthalpy (eV)
CS(=O)(=O)C(C[O-])Cc1ccc(Cl)cc1	O	15.182
[CH2-]S(=O)(=O)C(CO)Cc1ccc(Cl)cc1	C	15.362
CS(=O)(=O)[C-](CO)Cc1ccc(Cl)cc1	C	15.457